# Computed conformers (gas phase, atoms numbered as in the SMILES, hydrogens last, machine-learned potential, ±0.4 kJ/mol)

## COC(=O)c1cccc(/C=C/CC=O)c1

conformer: shape | ΔE (kJ/mol)
1: C1-O2-C3-O4 0°; O2-C3-C5-C6 0°; C8-C9-C10-C11 16°; C10-C11-C12-C13 129°; C11-C12-C13-O14 5° | 0.00
2: C1-O2-C3-O4 0°; O2-C3-C5-C6 -180°; C8-C9-C10-C11 -17°; C10-C11-C12-C13 -129°; C11-C12-C13-O14 -6° | 0.59
3: C1-O2-C3-O4 0°; O2-C3-C5-C6 179°; C8-C9-C10-C11 167°; C10-C11-C12-C13 -109°; C11-C12-C13-O14 -114° | 1.00
4: C1-O2-C3-O4 0°; O2-C3-C5-C6 0°; C8-C9-C10-C11 177°; C10-C11-C12-C13 -108°; C11-C12-C13-O14 -117° | 1.06
5: C1-O2-C3-O4 0°; O2-C3-C5-C6 -1°; C8-C9-C10-C11 171°; C10-C11-C12-C13 -126°; C11-C12-C13-O14 -3° | 1.42

## CSc1cc(CO)nc(C(C)(C)C)c1

1: C1-S2-C3-C4 0°; C4-C5-C6-O7 179°; C5-C6-O7-H21 1°; N8-C9-C10-C11 180°; hydrogen bond O7-H···N8 1.96 Å | 0.00
2: C1-S2-C3-C4 180°; C4-C5-C6-O7 -180°; C5-C6-O7-H21 0°; N8-C9-C10-C11 180°; hydrogen bond O7-H···N8 1.96 Å | 1.25
3: C1-S2-C3-C4 -178°; C4-C5-C6-O7 178°; C5-C6-O7-H21 2°; N8-C9-C10-C11 -113°; hydrogen bond O7-H···N8 1.95 Å | 4.97